# Calculated bond dissociation enthalpy by substituent (gas phase, 298.15 K, ±0.6 kcal/mol)

| substituent | molecule | product | bond dissociation enthalpy (kcal/mol) |
| --- | --- | --- | --- |
| chloro | N#Cc1ccc([SiH2]OCCl)cc1 | N#Cc1ccc([SiH2])cc1 + [O]CCl | 112.8 |
| oxiranyl | N#Cc1ccc([SiH2]OCC2CO2)cc1 | N#Cc1ccc([SiH2])cc1 + [O]CC1CO1 | 115.6 |
| difluoromethyl | N#Cc1ccc([SiH2]OCC(F)F)cc1 | N#Cc1ccc([SiH2])cc1 + [O]CC(F)F | 114.7 |
| H | CO[SiH2]c1ccc(C#N)cc1 | C[O] + N#Cc1ccc([SiH2])cc1 | 113.1 |
| aminomethyl | N#Cc1ccc([SiH2]OCCN)cc1 | N#Cc1ccc([SiH2])cc1 + NCC[O] | 114.5 |

| substituent | molecule | product | bond dissociation enthalpy (kcal/mol) |
| --- | --- | --- | --- |
| 4-nitrophenyl | O=C(Cc1ccc([N+](=O)[O-])cc1)OO[N+](=O)[O-] | [O]C(=O)Cc1ccc([N+](=O)[O-])cc1 + [O][N+](=O)[O-] | 30.3 |
| dimethylphosphino | CP(C)CC(=O)OO[N+](=O)[O-] | CP(C)CC([O])=O + [O][N+](=O)[O-] | 30.3 |
| methylsulfinyl | CS(=O)CC(=O)OO[N+](=O)[O-] | CS(=O)CC([O])=O + [O][N+](=O)[O-] | 30.8 |
| allyl | C=CCCC(=O)OO[N+](=O)[O-] | C=CCCC([O])=O + [O][N+](=O)[O-] | 30.7 |
| cyclopropyl | O=C(CC1CC1)OO[N+](=O)[O-] | [O]C(=O)CC1CC1 + [O][N+](=O)[O-] | 30.5 |